# Calculated conformers (isolated molecules, atoms numbered as in the SMILES, hydrogens last, from a machine-learned potential, ±0.4 kJ/mol)

## COCCC(=O)/C=C\CCl

| conformer | shape | relative energy (kJ/mol) |
| --- | --- | --- |
| 1 | C1-O2-C3-C4 179°; O2-C3-C4-C5 -179°; C3-C4-C5-O6 -1°; C4-C5-C7-C8 -162°; C7-C8-C9-Cl10 144° | 0.0 |
| 2 | C1-O2-C3-C4 -177°; O2-C3-C4-C5 64°; C3-C4-C5-O6 85°; C4-C5-C7-C8 -159°; C7-C8-C9-Cl10 144° | 0.3 |
| 3 | C1-O2-C3-C4 -176°; O2-C3-C4-C5 63°; C3-C4-C5-O6 79°; C4-C5-C7-C8 -168°; C7-C8-C9-Cl10 162° | 0.4 |
| 4 | C1-O2-C3-C4 176°; O2-C3-C4-C5 -63°; C3-C4-C5-O6 -73°; C4-C5-C7-C8 173°; C7-C8-C9-Cl10 -169° | 0.7 |
| 5 | C1-O2-C3-C4 -175°; O2-C3-C4-C5 65°; C3-C4-C5-O6 65°; C4-C5-C7-C8 -179°; C7-C8-C9-Cl10 178° | 1.1 |

## COCCC(=O)/C=C/NC(C)=O

| conformer | shape | relative energy (kJ/mol) |
| --- | --- | --- |
| 1 | C1-O2-C3-C4 -178°; O2-C3-C4-C5 68°; C3-C4-C5-O6 80°; C4-C5-C7-C8 10°; C7-C8-N9-C10 179° | 0.0 |
| 2 | C1-O2-C3-C4 180°; O2-C3-C4-C5 -180°; C3-C4-C5-O6 0°; C4-C5-C7-C8 180°; C7-C8-N9-C10 -180° | 1.1 |
| 3 | C1-O2-C3-C4 -180°; O2-C3-C4-C5 180°; C3-C4-C5-O6 1°; C4-C5-C7-C8 180°; C7-C8-N9-C10 180° | 2.0 |
| 4 | C1-O2-C3-C4 178°; O2-C3-C4-C5 -66°; C3-C4-C5-O6 -92°; C4-C5-C7-C8 177°; C7-C8-N9-C10 180° | 2.6 |
| 5 | C1-O2-C3-C4 -180°; O2-C3-C4-C5 180°; C3-C4-C5-O6 0°; C4-C5-C7-C8 179°; C7-C8-N9-C10 -1° | 4.0 |

## COCCC(=O)/C=C\NC(C)=O

| conformer | shape | relative energy (kJ/mol) |
| --- | --- | --- |
| 1 | C1-O2-C3-C4 180°; O2-C3-C4-C5 -180°; C3-C4-C5-O6 1°; C4-C5-C7-C8 -179°; C7-C8-N9-C10 180°; hydrogen bond N9-H···O6 1.92 Å | 0.0 |
| 2 | C1-O2-C3-C4 174°; O2-C3-C4-C5 -70°; C3-C4-C5-O6 -38°; C4-C5-C7-C8 178°; C7-C8-N9-C10 180°; hydrogen bond N9-H···O6 1.90 Å | 0.1 |
| 3 | C1-O2-C3-C4 -175°; O2-C3-C4-C5 67°; C3-C4-C5-O6 50°; C4-C5-C7-C8 -180°; C7-C8-N9-C10 -179°; hydrogen bond N9-H···O6 1.90 Å | 0.3 |
| 4 | C1-O2-C3-C4 -65°; O2-C3-C4-C5 -49°; C3-C4-C5-O6 111°; C4-C5-C7-C8 178°; C7-C8-N9-C10 180°; hydrogen bond N9-H···O6 1.91 Å | 5.7 |
| 5 | C1-O2-C3-C4 77°; O2-C3-C4-C5 175°; C3-C4-C5-O6 5°; C4-C5-C7-C8 180°; C7-C8-N9-C10 -179°; hydrogen bond N9-H···O6 1.93 Å | 6.5 |

## COCCC(=O)/C=C/O

| conformer | shape | relative energy (kJ/mol) |
| --- | --- | --- |
| 1 | C1-O2-C3-C4 -179°; O2-C3-C4-C5 180°; C3-C4-C5-O6 0°; C4-C5-C7-C8 0°; C7-C8-O9-H19 0° | 0.0 |
| 2 | C1-O2-C3-C4 180°; O2-C3-C4-C5 180°; C3-C4-C5-O6 0°; C4-C5-C7-C8 -180°; C7-C8-O9-H19 0° | 0.2 |
| 3 | C1-O2-C3-C4 -176°; O2-C3-C4-C5 71°; C3-C4-C5-O6 82°; C4-C5-C7-C8 10°; C7-C8-O9-H19 0° | 0.3 |
| 4 | C1-O2-C3-C4 178°; O2-C3-C4-C5 -66°; C3-C4-C5-O6 -86°; C4-C5-C7-C8 175°; C7-C8-O9-H19 -1° | 2.1 |
| 5 | C1-O2-C3-C4 180°; O2-C3-C4-C5 -180°; C3-C4-C5-O6 0°; C4-C5-C7-C8 180°; C7-C8-O9-H19 -180° | 2.8 |